Conformers (computed, isolated molecules, atoms numbered as in the SMILES, hydrogens last, machine-learned potential, ±0.1 kcal/mol)

CN[C@@H]1CC[C@@H]2CCNCO[C@@H]2CC1

conformer	shape	relative energy (kcal/mol)
1	C1-N2-C3-C4 -69°	0.00
2	C1-N2-C3-C4 -157°	0.37
3	C1-N2-C3-C4 -170°	0.72
4	C1-N2-C3-C4 59°	1.77
5	C1-N2-C3-C4 -55°	2.10

CN[C@@H]1CC[C@@H]2CCNCO[C@H]2CC1

conformer	shape	relative energy (kcal/mol)
1	C1-N2-C3-C4 -177°	0.00
2	C1-N2-C3-C4 -78°	0.25
3	C1-N2-C3-C4 -165°	0.87
4	C1-N2-C3-C4 51°	0.89
5	C1-N2-C3-C4 -174°	1.99